# Computed reaction enthalpies from bond strengths (gas phase, 298.15 K, bond dissociation enthalpies in kJ/mol, machine-learned potential, ±2 kJ/mol)

C=Cc1nc(C#N)c[nH]1 + Br → C=CBr + N#Cc1c[nH]cn1; broken C-C in C=Cc1nc(C#N)c[nH]1 517, Br-H in Br 365; formed C-Br in C=CBr 334, C-H in N#Cc1c[nH]cn1 493; ΔH 882 - 827 = 55 kJ/mol